## Heats of reaction, computed (isolated molecules, 298.15 K, from a machine-learned potential, ±0.03 eV)

reaction: ΔH (eV); Gibbs energy of reaction (eV); log10 K
Fc1cc(Br)on1 + chlorine, ClCl ⇌ Fc1noc(Br)c1Cl + hydrogen chloride, Cl: -0.978; -0.962; 16.3
Fc1cc(Br)on1 + nitric acid, O[N+](=O)[O-] ⇌ O=[N+]([O-])c1c(F)noc1Br + water, O: -0.766; -0.711; 12.0
Fc1cc(Br)on1 + hydrogen chloride, Cl ⇌ Fc1cc(Cl)on1 + hydrogen bromide, Br: 0.031; 0.031; -0.5
Fc1cc(S)no1 + nitric acid, O[N+](=O)[O-] ⇌ O=[N+]([O-])c1c(S)noc1F + water, O: -0.912; -0.846; 14.3
Fc1cc(S)no1 + chlorine, ClCl ⇌ Fc1onc(S)c1Cl + hydrogen chloride, Cl: -0.981; -0.965; 16.3
N#Cc1cc(C#N)on1 + methane, C ⇌ hydrogen cyanide, C#N + Cc1cc(C#N)on1: -0.082; -0.110; 1.9
N#Cc1cc(C#N)on1 + water, O ⇌ N#Cc1cc(C(N)=O)on1: -1.094; -0.613; 10.4
N#Cc1cc(C#N)on1 + chlorine, ClCl ⇌ N#Cc1noc(C#N)c1Cl + hydrogen chloride, Cl: -0.962; -0.947; 16.0
N#Cc1cc(C#N)on1 + methane, C ⇌ hydrogen cyanide, C#N + Cc1cc(C#N)no1: -0.145; -0.176; 3.0
N#Cc1cc(C#N)on1 + nitric acid, O[N+](=O)[O-] ⇌ N#Cc1noc(C#N)c1[N+](=O)[O-] + water, O: -0.643; -0.592; 10.0
N#Cc1cc(C#N)on1 + water, O ⇌ N#Cc1cc(C(N)=O)no1: -1.121; -0.640; 10.8
N#Cc1cc(CF)on1 + methane, C ⇌ fluoromethane, CF + Cc1cc(C#N)no1: -0.019; -0.068; 1.1
N#Cc1cc(CF)on1 + water, O ⇌ NC(=O)c1cc(CF)on1: -1.045; -0.562; 9.5
N#Cc1cc(CF)on1 + methane, C ⇌ hydrogen cyanide, C#N + Cc1cc(CF)on1: 0.031; 0.003; -0.1
N#Cc1cc(CF)on1 + chlorine, ClCl ⇌ N#Cc1cc(C(F)Cl)on1 + hydrogen chloride, Cl: -1.176; -1.138; 19.2
N#Cc1cc(CF)on1 + chlorine, ClCl ⇌ N#Cc1noc(CF)c1Cl + hydrogen chloride, Cl: -0.996; -0.973; 16.5
N#Cc1cc(CF)on1 + nitric acid, O[N+](=O)[O-] ⇌ N#Cc1noc(CF)c1[N+](=O)[O-] + water, O: -0.807; -0.736; 12.4
N#Cc1cc(CN)no1 + methane, C ⇌ methylamine, CN + Cc1cc(C#N)on1: 0.156; 0.074; -1.2
N#Cc1cc(CN)no1 + water, O ⇌ NCc1cc(C(N)=O)on1: -1.001; -0.520; 8.8
N#Cc1cc(CN)no1 + methane, C ⇌ hydrogen cyanide, C#N + Cc1cc(CN)no1: 0.029; -0.004; 0.1
N#Cc1cc(CN)no1 + chlorine, ClCl ⇌ N#Cc1onc(CN)c1Cl + hydrogen chloride, Cl: -1.026; -1.009; 17.1
N#Cc1cc(CN)no1 + nitric acid, O[N+](=O)[O-] ⇌ N#Cc1onc(CN)c1[N+](=O)[O-] + water, O: -0.877; -0.797; 13.5
N#Cc1cc(CN)no1 + chlorine, ClCl ⇌ N#Cc1cc(C(N)Cl)no1 + hydrogen chloride, Cl: -1.356; -1.318; 22.3
N#Cc1cc(CN)on1 + chlorine, ClCl ⇌ N#Cc1noc(CN)c1Cl + hydrogen chloride, Cl: -1.017; -1.002; 16.9
N#Cc1cc(CN)on1 + methane, C ⇌ hydrogen cyanide, C#N + Cc1cc(CN)on1: 0.073; 0.040; -0.7
N#Cc1cc(CN)on1 + chlorine, ClCl ⇌ N#Cc1cc(C(N)Cl)on1 + hydrogen chloride, Cl: -1.322; -1.288; 21.8
N#Cc1cc(CN)on1 + nitric acid, O[N+](=O)[O-] ⇌ N#Cc1noc(CN)c1[N+](=O)[O-] + water, O: -0.911; -0.839; 14.2
N#Cc1cc(CN)on1 + methane, C ⇌ methylamine, CN + Cc1cc(C#N)no1: 0.130; 0.041; -0.7
N#Cc1cc(CN)on1 + water, O ⇌ NCc1cc(C(N)=O)no1: -1.034; -0.557; 9.4
N#Cc1cc(O)on1 + water, O ⇌ NC(=O)c1cc(O)on1: -1.039; -0.563; 9.5
N#Cc1cc(O)on1 + chlorine, ClCl ⇌ N#Cc1noc(O)c1Cl + hydrogen chloride, Cl: -0.960; -0.943; 15.9
N#Cc1cc(O)on1 + methane, C ⇌ hydrogen cyanide, C#N + Cc1cc(O)on1: 0.034; 0.007; -0.1
N#Cc1cc(O)on1 + nitric acid, O[N+](=O)[O-] ⇌ N#Cc1noc(O)c1[N+](=O)[O-] + water, O: -1.087; -1.006; 17.0
N#Cc1cc(S)on1 + chlorine, ClCl ⇌ N#Cc1noc(S)c1Cl + hydrogen chloride, Cl: -1.021; -0.978; 16.5
N#Cc1cc(S)on1 + water, O ⇌ NC(=O)c1cc(S)on1: -1.051; -0.573; 9.7
N#Cc1cc(S)on1 + nitric acid, O[N+](=O)[O-] ⇌ N#Cc1noc(S)c1[N+](=O)[O-] + water, O: -0.957; -0.852; 14.4